Isomers of C9H8N4, calculated (gas phase, 298.15 K, from a machine-learned potential, ±2 kJ/mol)

isomer,enthalpy above the lowest of these (kJ/mol)
C(=N\c1ccccc1)/c1ncn[nH]1,0
C(=C\c1nnn[nH]1)/c1ccccc1,97